Bonds broken and formed (calculated, isolated molecules, 298.15 K, bond dissociation enthalpies in kJ/mol, from a machine-learned potential, ±2 kJ/mol)

Cc1cscc1O + CCl → C + Oc1cscc1CCl
Broken: H-C in Cc1cscc1O 377.0, C-Cl in CCl 349.7
Formed: H-C in C 438.0, C-Cl in Oc1cscc1CCl 304.2
ΔH = 726.7 - 742.2 = -15.5 kJ/mol

Cc1cscc1[N+](=O)[O-] + CCl → CCc1cscc1[N+](=O)[O-] + Cl
Broken: C-H in Cc1cscc1[N+](=O)[O-] 383.2, C-Cl in CCl 349.7
Formed: C-C in CCc1cscc1[N+](=O)[O-] 331.6, H-Cl in Cl 431.1
ΔH = 732.9 - 762.7 = -29.8 kJ/mol

Fc1cscc1C1CC1 + N → Nc1cscc1F + C1CC1
Broken: C-C in Fc1cscc1C1CC1 488.6, N-H in N 448.6
Formed: C-N in Nc1cscc1F 444.2, C-H in C1CC1 454.7
ΔH = 937.2 - 898.9 = 38.3 kJ/mol